Bond strengths, computed (gas phase, 298.15 K, machine-learned potential, ±0.02 eV):

C=CCC(C)(C)N(C)C:

bond: radicals formed, bond dissociation enthalpy (eV)
- C-C: [CH]=C + [CH2]C(C)(C)N(C)C, 4.344
- C-C: [CH2]C=C + C[C](C)N(C)C, 2.838
- C-C: C=CC[C](C)N(C)C + [CH3], 3.491
- C-N: C=CC[C](C)C + C[N]C, 3.238
- C-N: C=CCC(C)(C)[N]C + [CH3], 3.282
- C-H: [CH]=CCC(C)(C)N(C)C + [H], 4.805
- C-H: C=[C]CC(C)(C)N(C)C + [H], 4.674
- C-H: C=C[CH]C(C)(C)N(C)C + [H], 3.752
- C-H: [CH2]C(C)(CC=C)N(C)C + [H], 4.409
- C-H: [CH2]N(C)C(C)(C)CC=C + [H], 3.957

C=CCC(C)(C)NC(C)=O:

- C-C: [CH]=C + [CH2]C(C)(C)NC(C)=O, 4.444
- C-C: [CH2]C=C + C[C](C)NC(C)=O, 3.053
- C-C: C=CC[C](C)NC(C)=O + [CH3], 3.648
- C-N: C=CC[C](C)C + CC([NH])=O, 4.120
- C-N: C=CCC(C)(C)[NH] + C[C]=O, 4.158
- C-C: C=CCC(C)(C)N[C]=O + [CH3], 3.779
- C-H: [CH]=CCC(C)(C)NC(C)=O + [H], 4.815
- C-H: C=[C]CC(C)(C)NC(C)=O + [H], 4.644
- C-H: C=C[CH]C(C)(C)NC(C)=O + [H], 3.805
- C-H: [CH2]C(C)(CC=C)NC(C)=O + [H], 4.468
- N-H: C=CCC(C)(C)[N]C(C)=O + [H], 4.655
- C-H: [CH2]C(=O)NC(C)(C)CC=C + [H], 4.266

C=CCC(C)(C)OC:

- C-C: [CH]=C + [CH2]C(C)(C)OC, 4.370
- C-C: [CH2]C=C + CO[C](C)C, 3.054
- C-C: C=CC[C](C)OC + [CH3], 3.710
- C-O: C=CC[C](C)C + C[O], 3.704
- C-O: C=CCC(C)(C)[O] + [CH3], 3.576
- C-H: [CH]=CCC(C)(C)OC + [H], 4.809
- C-H: C=[C]CC(C)(C)OC + [H], 4.682
- C-H: C=C[CH]C(C)(C)OC + [H], 3.750
- C-H: [CH2]C(C)(CC=C)OC + [H], 4.422
- C-H: [CH2]OC(C)(C)CC=C + [H], 4.124

C=CCC(C)(C)OC(C)=O:

- C-C: [CH]=C + [CH2]C(C)(C)OC(C)=O, 4.394
- C-C: [CH2]C=C + C[C](C)OC(C)=O, 3.214
- C-C: C=CC[C](C)OC(C)=O + [CH3], 3.888
- C-O: C=CC[C](C)C + CC([O])=O, 3.861
- C-O: C=CCC(C)(C)[O] + C[C]=O, 4.295
- C-C: C=CCC(C)(C)O[C]=O + [CH3], 3.982
- C-H: [CH]=CCC(C)(C)OC(C)=O + [H], 4.838
- C-H: C=[C]CC(C)(C)OC(C)=O + [H], 4.662
- C-H: C=C[CH]C(C)(C)OC(C)=O + [H], 3.796
- C-H: [CH2]C(C)(CC=C)OC(C)=O + [H], 4.454
- C-H: [CH2]C(=O)OC(C)(C)CC=C + [H], 4.284

C=CCC(C)(C)SC:

- C-C: [CH]=C + [CH2]C(C)(C)SC, 4.302
- C-C: [CH2]C=C + CS[C](C)C, 2.936
- C-C: C=CC[C](C)SC + [CH3], 3.572
- C-S: C=CC[C](C)C + C[S], 3.073
- C-S: C=CCC(C)(C)[S] + [CH3], 3.193
- C-H: [CH]=CCC(C)(C)SC + [H], 4.809
- C-H: C=[C]CC(C)(C)SC + [H], 4.677
- C-H: C=C[CH]C(C)(C)SC + [H], 3.702
- C-H: [CH2]C(C)(CC=C)SC + [H], 4.366
- C-H: [CH2]SC(C)(C)CC=C + [H], 4.045

C=CCC(C)(C)[N+](=O)[O-]:

- C-C: [CH]=C + [CH2]C(C)(C)[N+](=O)[O-], 4.413
- C-C: [CH2]C=C + C[C](C)[N+](=O)[O-], 3.003
- C-C: C=CC[C](C)[N+](=O)[O-] + [CH3], 3.680
- C-H: [CH]=CCC(C)(C)[N+](=O)[O-] + [H], 4.823
- C-H: C=[C]CC(C)(C)[N+](=O)[O-] + [H], 4.716
- C-H: C=C[CH]C(C)(C)[N+](=O)[O-] + [H], 3.840
- C-H: [CH2]C(C)(CC=C)[N+](=O)[O-] + [H], 4.478
- C-N: C=CC[C](C)C + O=[N+][O-], 2.712

C=CCC(C)(C)c1ccccc1:

- C-C: [CH]=C + [CH2]C(C)(C)c1ccccc1, 4.392
- C-C: [CH2]C=C + C[C](C)c1ccccc1, 2.662
- C-C: C=CC[C](C)c1ccccc1 + [CH3], 3.301
- C-C: C=CC[C](C)C + [c]1ccccc1, 4.292
- C-H: [CH]=CCC(C)(C)c1ccccc1 + [H], 4.813
- C-H: C=[C]CC(C)(C)c1ccccc1 + [H], 4.686
- C-H: C=C[CH]C(C)(C)c1ccccc1 + [H], 3.778
- C-H: [CH2]C(C)(CC=C)c1ccccc1 + [H], 4.425
- C-H: C=CCC(C)(C)c1[c]cccc1 + [H], 4.823
- C-H: C=CCC(C)(C)c1c[c]ccc1 + [H], 4.871
- C-H: C=CCC(C)(C)c1cc[c]cc1 + [H], 4.898

CC(=O)C(C)(C)CBr:

- C-C: [CH3] + CC(C)([C]=O)CBr, 3.617
- C-C: C[C]=O + C[C](C)CBr, 3.234
- C-C: C[C](CBr)C(C)=O + [CH3], 3.347
- C-C: C[C](C)C(C)=O + [CH2]Br, 3.358
- C-Br: [CH2]C(C)(C)C(C)=O + [Br], 3.074
- C-H: [CH2]C(=O)C(C)(C)CBr + [H], 4.156
- C-H: [CH2]C(C)(CBr)C(C)=O + [H], 4.402
- C-H: CC(=O)C(C)(C)[CH]Br + [H], 4.266